Calculated deprotonation enthalpies (isolated molecules, 298.15 K, ±1.8 kJ/mol):

NNC1CCC1

ion formed	atom	deprotonation enthalpy (kJ/mol)
N[N-]C1CCC1	N	1625
[NH-]NC1CCC1	N	1640

NNC1CCC1(N)[N+](=O)[O-]

ion formed	atom	deprotonation enthalpy (kJ/mol)
[NH-]NC1CCC1(N)[N+](=O)[O-]	N	1569

NNC1CCC1O

ion formed	atom	deprotonation enthalpy (kJ/mol)
NNC1CCC1[O-]	O	1527
N[N-]C1CCC1O	N	1570